Geometry (calculated, gas phase, Å, at the energy minimum)

O=C/C=C/C(=O)OCC1CCC1, C9H12O3

24
O=C/C=C/C(=O)OCC1CCC1
H -0.6732 2.5291 -1.0394
C 0.1680 -2.1768 3.1218
O 0.9008 -1.8526 0.3739
C 1.1978 0.5868 -0.6618
H 0.3184 -3.1026 2.5827
H 0.1792 -0.0635 3.0589
H 0.3577 0.1993 -3.7700
H 0.9552 1.7289 -3.0970
H -1.9862 1.3556 -0.8253
O -0.3468 -3.2872 5.1457
H -1.9922 0.9164 -3.2904
C -1.2253 1.6094 -2.9498
H -0.4424 -0.4840 -1.5177
C 0.3261 -0.9924 2.5234
C 0.1778 0.9669 -3.0217
H 1.9489 -0.1477 -0.9477
O 0.8393 0.3756 0.7205
C -0.0094 0.5154 -1.5554
H -0.3603 -1.2751 5.0418
H 1.6305 1.5851 -0.6789
C -0.2083 -2.2480 4.5425
H -1.3694 2.5685 -3.4404
C 0.7160 -0.9044 1.0947
C -1.1023 1.5971 -1.4101

Rotational constants (GHz): 2.943, 0.313, 0.305

O=C/C=C\C(=O)OCC1CCC1, C9H12O3

24
O=C/C=C\C(=O)OCC1CCC1
C 1.4839 -0.3540 0.9482
C 3.6242 -1.6467 1.2050
H -2.6863 2.7330 -1.0159
H -1.0597 0.2084 1.0311
C 2.6145 -1.1814 0.4559
H -0.1359 1.6792 0.7137
H -0.6648 1.4603 -1.7253
C -3.1983 0.7043 -1.9046
C -2.6429 1.6630 -0.8278
H 4.3965 -2.2427 0.7349
C -0.4798 0.7415 0.2766
O 1.2981 0.0120 2.0829
C -1.2765 0.9568 -0.9757
H 3.0869 -0.8477 3.1991
C -2.0178 -0.2446 -1.6017
H -3.1102 1.1383 -2.8991
O 4.7985 -1.9190 3.2087
H -1.5433 -0.7600 -2.4325
C 3.8296 -1.4394 2.6568
H -2.2822 -0.9722 -0.8334
O 0.6675 -0.0578 -0.0724
H -4.2070 0.3218 -1.7725
H -3.0817 1.4540 0.1486
H 2.5867 -1.4070 -0.6008

Rotational constants (GHz): 4.003, 0.303, 0.289

O=C/C=C/C(=O)OCCCO, C7H10O4

21
O=C/C=C/C(=O)OCCCO
C 2.3497 -1.3106 0.4370
H 0.2706 2.5731 -0.7722
H 4.1302 -2.0682 1.4860
C 1.3067 -1.5818 -0.3537
H -0.7988 1.4510 -1.6364
C 3.3162 -2.3741 0.8106
O -0.6472 -0.8686 -1.4647
H -2.4706 -0.0833 -1.1908
H -1.8532 -0.1298 0.9259
O -3.0732 0.4376 -0.6489
O 0.5472 0.6394 -0.2855
C -1.4289 1.9170 0.3787
H 2.5106 -0.3143 0.8250
H -3.1428 1.0082 1.2846
C -2.3874 0.7465 0.5455
O 3.2407 -3.5141 0.4147
C -0.3624 1.6961 -0.6713
H 1.1496 -2.5811 -0.7347
H -2.0002 2.7973 0.0774
H -0.9547 2.1403 1.3368
C 0.2978 -0.5806 -0.7639

Rotational constants (GHz): 2.584, 0.472, 0.444

O=C/C=C\C(=O)OCCCO, C7H10O4

21
O=C/C=C\C(=O)OCCCO
C -2.4153 1.2008 1.8429
C -2.7132 -0.1752 1.3845
H 1.6041 0.3185 -3.0567
H 1.6162 -1.8245 -1.2733
H -2.2749 -2.0515 0.5732
H 2.8016 1.1185 -1.0851
H 1.9869 -0.5254 0.6003
C -0.4425 -0.9631 0.5129
O 2.0564 -1.3127 -1.9603
H 1.8088 1.1570 1.1366
H 1.1954 1.8425 -1.1633
C 1.3514 -0.0958 -2.0821
O -3.3011 1.8984 2.2896
C 1.7339 0.9061 -1.0024
C 1.4851 0.4193 0.4079
O 0.1874 -1.9283 0.1399
H 0.2708 -0.2690 -2.0751
H -3.7471 -0.4582 1.5401
O 0.0680 0.2583 0.6667
C -1.8867 -1.0763 0.8318
H -1.3854 1.5609 1.7717

Rotational constants (GHz): 2.200, 0.557, 0.488

O=C/C=C/C(=O)OCOc1ccccc1, C11H10O4

25
O=C/C=C/C(=O)OCOc1ccccc1
C 1.0774 -3.9210 -0.3289
H 2.8196 -2.6746 -0.3974
C -0.9037 3.7210 -1.3623
C -0.2614 -3.9963 0.0483
O 0.2683 1.2026 0.8900
C -0.1605 -1.7475 0.8867
H 0.8523 2.5770 -1.0765
C -0.1531 0.3574 1.9613
H -1.9057 3.9469 -1.0227
H -1.9169 -2.9558 0.9603
C 1.7836 -2.7497 -0.0991
C -0.6637 2.0762 0.4396
C -0.8815 -2.9156 0.6552
H 0.6385 4.1664 -2.8484
O -1.0255 5.2619 -3.1516
H 1.5602 -4.7642 -0.8005
H -0.8245 -4.9019 -0.1264
H -0.8218 0.9062 2.6140
H 1.7293 -0.7378 0.6423
H 0.7645 0.0587 2.4630
O -0.8654 -0.7365 1.4966
C -0.1482 2.8123 -0.7383
C -0.3874 4.4354 -2.5420
O -1.7470 2.2299 0.9336
C 1.1724 -1.6512 0.5034

Rotational constants (GHz): 1.219, 0.238, 0.218

O=C/C=C\C(=O)OCOc1ccccc1, C11H10O4

25
O=C/C=C\C(=O)OCOc1ccccc1
H 1.5960 2.3485 -2.8097
H -3.1851 -0.2733 -0.1561
O -0.5995 -2.2206 0.4597
C -2.6199 -2.2877 2.6374
H -0.1361 -1.6502 -2.8460
C 0.0967 -1.1258 -1.9259
H 0.7326 -1.7215 -1.2762
C -2.6598 -0.9770 0.4736
H -1.6721 -2.7757 2.3934
C 2.5949 2.5367 0.4343
C 1.7513 2.0736 -1.7767
H 3.1059 3.1940 1.1221
C 1.2803 0.8402 -1.3345
O 0.6659 0.0765 -2.3011
H 2.2525 1.0023 1.8913
C -3.1913 -1.3440 1.6487
O -3.2022 -2.5007 3.6800
C 2.4074 2.9156 -0.8932
C 1.4529 0.4489 -0.0124
H -4.1430 -0.9223 1.9475
H 1.0927 -0.5010 0.3528
C -1.3615 -1.4482 -0.0669
O -1.1487 -0.8671 -1.2636
C 2.1163 1.3082 0.8637
H 2.7736 3.8706 -1.2422

Rotational constants (GHz): 1.121, 0.295, 0.255